**Proton affinities of O=C(Cc1ccc([N+](=O)[O-])cc1)CC(O)CO (computed, gas phase, 298.15 K, ±0.6 kcal/mol)**

ion formed: atom; proton affinity (kcal/mol)
O=[N+]([O-])c1ccc(CC(=[OH+])CC(O)CO)cc1: O; 206.9